**Calculated bond strengths (isolated molecules, 298.15 K, machine-learned potential, ±1.8 kJ/mol)**

NCC=NO:

bond	radicals formed	bond dissociation enthalpy (kJ/mol)
C-N	amino radical ([NH2]) + [CH2]C=NO	297
C-C	[CH2]N + [CH]=NO	374
N-O	[N]=CCN + hydroxyl radical ([OH])	256
N-H	[NH]CC=NO + hydrogen atom ([H])	419
C-H	N[CH]C=NO + hydrogen atom ([H])	327
C-H	NC[C]=NO + hydrogen atom ([H])	434
O-H	NCC=N[O] + hydrogen atom ([H])	350

O=C(O)CC=NO:

bond	radicals formed	bond dissociation enthalpy (kJ/mol)
C-O	O=[C]CC=NO + hydroxyl radical ([OH])	461
C-C	O=[C]O + [CH2]C=NO	326
C-C	[CH2]C(=O)O + [CH]=NO	389
N-O	[N]=CCC(=O)O + hydroxyl radical ([OH])	264
O-H	[O]C(=O)CC=NO + hydrogen atom ([H])	464
C-H	O=C(O)[CH]C=NO + hydrogen atom ([H])	353
C-H	O=C(O)C[C]=NO + hydrogen atom ([H])	448
O-H	[O]N=CCC(=O)O + hydrogen atom ([H])	356

O=[N+]([O-])c1ccc(C=NO)cc1:

bond	radicals formed	bond dissociation enthalpy (kJ/mol)
C-C	O=[N+]([O-])c1cc[c]cc1 + [CH]=NO	470
N-O	[N]=Cc1ccc([N+](=O)[O-])cc1 + hydroxyl radical ([OH])	267
C-H	O=[N+]([O-])c1[c]cc(C=NO)cc1 + hydrogen atom ([H])	485
C-H	O=[N+]([O-])c1c[c]c(C=NO)cc1 + hydrogen atom ([H])	477
C-H	O=[N+]([O-])c1ccc([C]=NO)cc1 + hydrogen atom ([H])	435
O-H	[O]N=Cc1ccc([N+](=O)[O-])cc1 + hydrogen atom ([H])	349
C-N	O=[N+][O-] + ON=Cc1cc[c]cc1	307

OC=NO:

bond	radicals formed	bond dissociation enthalpy (kJ/mol)
C-O	hydroxyl radical ([OH]) + [CH]=NO	466
N-O	[N]=CO + hydroxyl radical ([OH])	280
O-H	[O]C=NO + hydrogen atom ([H])	355
C-H	O[C]=NO + hydrogen atom ([H])	477
O-H	[O]N=CO + hydrogen atom ([H])	389

OCCC=NO:

bond	radicals formed	bond dissociation enthalpy (kJ/mol)
C-O	hydroxyl radical ([OH]) + [CH2]CC=NO	402
C-C	[CH2]O + [CH2]C=NO	309
C-C	[CH2]CO + [CH]=NO	414
N-O	[N]=CCCO + hydroxyl radical ([OH])	259
O-H	[O]CCC=NO + hydrogen atom ([H])	448
C-H	O[CH]CC=NO + hydrogen atom ([H])	396
C-H	OC[CH]C=NO + hydrogen atom ([H])	365
C-H	OCC[C]=NO + hydrogen atom ([H])	435
O-H	[O]N=CCCO + hydrogen atom ([H])	360

ON=CC1CC1:

bond	radicals formed	bond dissociation enthalpy (kJ/mol)
N-O	hydroxyl radical ([OH]) + [N]=CC1CC1	259
C-C	[CH]=NO + [CH]1CC1	448
O-H	[O]N=CC1CC1 + hydrogen atom ([H])	355
C-H	ON=[C]C1CC1 + hydrogen atom ([H])	436
C-H	ON=C[C]1CC1 + hydrogen atom ([H])	405
C-H	ON=CC1[CH]C1 + hydrogen atom ([H])	456